## Computed bonds broken and formed (isolated molecules, 298.15 K, bond dissociation enthalpies in kJ/mol, ±2 kJ/mol)

C=CCCCC(C)=O + N -> C=CN + CCCC(C)=O
Broken: C-C in C=CCCCC(C)=O 422, N-H in N 449
Formed: C-N in C=CN 427, C-H in CCCC(C)=O 424
ΔH = 871 - 851 = 20 kJ/mol